Reaction enthalpies from bond strengths, computed (isolated molecules, 298.15 K, bond dissociation enthalpies in kcal/mol, ±0.5 kcal/mol)

C=CCCC(Cl)SC + ClCl (chlorine) → Cl (hydrogen chloride) + C=CC(Cl)CC(Cl)SC
Broken: H-C in C=CCCC(Cl)SC 86.5, Cl-Cl in ClCl (chlorine) 57.8
Formed: H-Cl in Cl (hydrogen chloride) 103.0, C-Cl in C=CC(Cl)CC(Cl)SC 70.6
ΔH = 144.3 - 173.6 = -29.3 kcal/mol

O=C(C=CO)CO + C (methane) → COC=CC(=O)CO + [H][H] (hydrogen)
Broken: O-H in O=C(C=CO)CO 94.8, C-H in C (methane) 104.7
Formed: O-C in COC=CC(=O)CO 66.7, H-H in [H][H] (hydrogen) 104.1
ΔH = 199.5 - 170.8 = 28.7 kcal/mol